Distorted molecules, calculated positions (Å), relaxed positions (Å), forces (eV/Å, ±0.009) and work on the way back, half of force times distance (eV). Atoms in the order of the SMILES, hydrogens last

C=CC[C@H]1CC[C@@H]1c1ccc(OC)cc1

atom	x (Å)	y (Å)	z (Å)	x0 (Å)	y0 (Å)	z0 (Å)	Fx (eV/Å)	Fy (eV/Å)	Fz (eV/Å)	work (eV)
C1	-2.736	-0.830	-1.763	-2.736	-0.830	-1.763	-0.002	0.031	0.001	0.000
C2	-1.972	0.216	-2.075	-1.972	0.216	-2.075	0.009	-0.020	-0.005	0.000
C3	-2.174	1.601	-1.545	-2.174	1.601	-1.545	0.015	0.009	0.005	0.000
C4	-0.981	2.084	-0.740	-0.981	2.084	-0.740	-0.010	-0.004	0.002	0.000
C5	-1.097	3.398	0.062	-1.097	3.398	0.062	0.033	-0.017	-0.016	0.000
C6	-0.262	2.733	1.177	-0.262	2.733	1.177	-0.022	-0.014	0.003	0.000
C7	-0.648	1.352	0.588	-0.648	1.352	0.588	0.183	0.111	-0.077	0.000
C8	0.339	0.228	0.593	0.339	0.228	0.593	-1.767	-1.113	0.920	0.000
C9	1.605	0.301	0.132	1.636	0.398	0.093	1.693	5.998	-2.311	0.362
C10	2.546	-0.644	0.077	2.546	-0.644	0.077	0.903	-2.265	0.338	0.000
C11	2.179	-1.900	0.566	2.179	-1.900	0.566	0.290	-0.340	0.010	0.000
O12	3.141	-2.861	0.508	3.141	-2.861	0.508	-0.058	-0.046	0.025	0.000
C13	2.793	-4.139	1.000	2.793	-4.139	1.000	0.043	-0.027	0.010	0.000
C14	0.898	-2.093	1.069	0.898	-2.093	1.069	-0.033	-0.021	0.015	0.000
C15	-0.003	-1.028	1.075	-0.003	-1.028	1.075	-0.388	-0.186	0.191	0.000
H16	-3.588	-0.722	-1.103	-3.588	-0.722	-1.103	0.001	-0.005	-0.002	0.000
H17	-2.533	-1.814	-2.158	-2.533	-1.814	-2.158	0.002	-0.013	-0.001	0.000
H18	-1.121	0.070	-2.734	-1.121	0.070	-2.734	-0.010	0.002	0.008	0.000
H19	-2.346	2.295	-2.374	-2.346	2.295	-2.374	-0.002	0.002	-0.004	0.000
H20	-3.067	1.624	-0.915	-3.067	1.624	-0.915	-0.012	-0.003	0.006	0.000
H21	-0.087	2.108	-1.368	-0.087	2.108	-1.368	0.016	-0.002	0.005	0.000
H22	-2.126	3.563	0.380	-2.126	3.563	0.380	-0.019	0.004	0.016	0.000
H23	-0.713	4.309	-0.392	-0.713	4.309	-0.392	0.000	0.003	-0.003	0.000
H24	0.801	2.926	1.045	0.801	2.926	1.045	0.012	-0.001	-0.009	0.000
H25	-0.533	2.929	2.213	-0.533	2.929	2.213	0.002	-0.006	-0.008	0.000
H26	-1.584	1.014	1.040	-1.584	1.014	1.040	0.028	-0.036	0.000	0.000
H27	1.942	1.363	-0.292	1.942	1.363	-0.292	-0.711	-2.165	0.868	0.000
H28	3.547	-0.510	-0.308	3.547	-0.510	-0.308	-0.130	0.170	-0.007	0.000
H29	1.962	-4.568	0.439	1.962	-4.568	0.439	-0.012	0.002	-0.012	0.000
H30	3.674	-4.760	0.872	3.674	-4.760	0.872	-0.009	0.005	0.001	0.000
H31	2.530	-4.096	2.059	2.530	-4.096	2.059	-0.003	0.002	0.003	0.000
H32	0.587	-3.053	1.452	0.587	-3.053	1.452	0.000	0.011	-0.002	0.000
H33	-1.001	-1.192	1.460	-1.001	-1.192	1.460	-0.038	-0.065	0.028	0.000

Sum of the work: 0.362 eV. Energy above the relaxed shape: 0.378 eV

O=C(Cc1ccco1)[C@H](O)Oc1ccccc1

atom	x (Å)	y (Å)	z (Å)	x0 (Å)	y0 (Å)	z0 (Å)	Fx (eV/Å)	Fy (eV/Å)	Fz (eV/Å)	work (eV)
O1	-1.521	-0.565	-3.485	-1.521	-0.565	-3.485	-0.046	0.030	-0.093	0.000
C2	-0.814	-0.232	-2.565	-0.814	-0.232	-2.565	0.055	-0.073	0.150	0.000
C3	0.272	0.814	-2.691	0.272	0.814	-2.691	-0.001	0.030	0.002	0.000
C4	1.467	0.508	-1.866	1.467	0.508	-1.866	-0.044	-0.006	-0.039	0.000
C5	1.959	1.008	-0.705	1.959	1.008	-0.705	0.038	-0.030	-0.009	0.000
C6	3.103	0.211	-0.375	3.103	0.211	-0.375	-0.045	0.002	-0.042	0.000
C7	3.210	-0.714	-1.359	3.210	-0.714	-1.359	-0.004	-0.003	-0.002	0.000
O8	2.220	-0.552	-2.279	2.220	-0.552	-2.279	0.032	0.029	0.042	0.000
C9	-1.055	-0.832	-1.176	-1.055	-0.832	-1.176	0.010	0.726	0.727	0.000
O10	-2.046	-1.787	-1.223	-2.046	-1.787	-1.223	-0.174	-0.282	-0.104	0.000
O11	-1.390	0.296	-0.393	-1.390	0.296	-0.393	0.224	-0.311	2.063	0.000
C12	-1.235	0.144	1.240	-1.260	0.169	0.968	-1.011	2.506	-11.663	1.630
C13	-1.222	1.361	1.686	-1.222	1.361	1.686	0.236	3.170	3.505	0.000
C14	-1.093	1.329	3.066	-1.093	1.329	3.066	0.049	0.891	0.757	0.000
C15	-0.998	0.111	3.735	-0.998	0.111	3.735	0.010	-0.109	0.076	0.000
C16	-1.043	-1.070	3.009	-1.043	-1.070	3.009	0.110	-0.882	1.111	0.000
C17	-1.182	-1.055	1.623	-1.182	-1.055	1.623	0.435	-5.438	3.908	0.000
H18	-0.157	1.754	-2.341	-0.157	1.754	-2.341	-0.007	-0.010	0.006	0.000
H19	0.519	0.918	-3.746	0.519	0.918	-3.746	0.018	-0.010	-0.002	0.000
H20	1.546	1.829	-0.146	1.546	1.829	-0.146	-0.011	0.008	0.000	0.000
H21	3.749	0.314	0.476	3.749	0.314	0.476	0.035	0.001	0.028	0.000
H22	3.902	-1.511	-1.550	3.902	-1.511	-1.550	0.008	-0.010	-0.004	0.000
H23	-0.144	-1.283	-0.777	-0.144	-1.283	-0.777	0.071	-0.120	-0.089	0.000
H24	-2.517	-1.654	-2.058	-2.517	-1.654	-2.058	0.014	-0.012	0.035	0.000
H25	-1.296	2.297	1.149	-1.296	2.297	1.149	-0.010	-0.495	-0.293	0.000
H26	-1.064	2.256	3.620	-1.064	2.256	3.620	0.016	-0.001	0.134	0.000
H27	-0.898	0.086	4.811	-0.898	0.086	4.811	0.000	-0.003	-0.051	0.000
H28	-0.985	-2.022	3.519	-0.985	-2.022	3.519	0.012	0.014	0.129	0.000
H29	-1.259	-1.981	1.074	-1.259	-1.981	1.074	-0.020	0.387	-0.283	0.000

Sum of the work: 1.630 eV. Energy above the relaxed shape: 1.858 eV

COc1ccc(COC(=O)/C=C\SC)cc1

atom	x (Å)	y (Å)	z (Å)	x0 (Å)	y0 (Å)	z0 (Å)	Fx (eV/Å)	Fy (eV/Å)	Fz (eV/Å)	work (eV)
C1	2.450	0.541	4.666	2.511	0.472	4.478	7.344	0.383	-3.488	0.539
O2	2.016	-0.592	4.196	1.895	-0.760	4.156	-6.404	-7.170	-0.682	1.003
C3	0.540	-0.763	3.249	0.922	-0.730	3.207	9.592	0.409	5.267	1.728
C4	0.462	0.307	2.559	0.498	0.421	2.551	-2.208	8.545	-1.167	0.452
C5	-0.667	0.177	1.764	-0.515	0.334	1.596	3.556	15.088	-2.900	1.698
C6	-1.113	-0.857	1.287	-1.111	-0.883	1.290	-7.130	-6.561	-3.614	0.073
C7	-2.256	-0.952	0.272	-2.193	-0.978	0.259	4.680	1.413	-0.123	0.130
O8	-1.686	-1.195	-0.992	-1.661	-1.300	-1.047	0.249	-5.830	-1.559	0.352
C9	-1.337	-0.339	-1.897	-1.260	-0.249	-1.782	-3.059	7.648	8.892	0.738
O10	-1.565	0.844	-1.339	-1.353	0.907	-1.424	1.609	-1.462	-4.531	0.317
C11	-0.688	-0.662	-3.035	-0.708	-0.667	-3.069	-0.943	-8.351	1.196	0.010
C12	-0.248	0.136	-3.876	-0.265	0.229	-3.968	3.816	5.232	-7.224	0.543
S13	-0.240	1.869	-3.766	-0.257	1.951	-3.792	0.572	0.145	-1.578	0.022
C14	0.477	2.244	-5.512	0.468	2.373	-5.392	0.642	1.254	1.290	0.155
C15	-0.870	-1.887	2.071	-0.671	-2.028	1.959	2.528	-10.153	-1.293	1.040
C16	0.359	-1.974	2.754	0.332	-1.960	2.907	-3.052	-3.114	3.114	0.258
H17	1.969	1.427	4.768	1.784	1.185	4.868	-2.477	2.145	1.710	0.055
H18	2.939	0.773	3.631	3.011	0.902	3.610	0.897	1.822	1.415	0.135
H19	3.423	0.259	5.286	3.245	0.247	5.245	-2.379	1.158	-0.413	0.213
H20	0.886	1.474	2.690	0.939	1.382	2.766	-0.922	-3.764	0.097	0.152
H21	-0.938	1.220	1.000	-0.836	1.226	1.075	0.735	-2.725	2.508	0.123
H22	-2.584	0.004	0.312	-2.752	-0.048	0.187	-2.379	2.506	-0.294	0.153
H23	-2.835	-1.755	0.465	-2.868	-1.801	0.480	-2.209	-2.160	0.627	0.091
H24	-0.554	-1.780	-3.231	-0.663	-1.722	-3.288	-0.331	1.624	0.357	0.055
H25	0.262	-0.148	-4.893	0.132	-0.131	-4.909	-1.055	-0.008	2.294	0.050
H26	0.804	3.333	-5.309	0.535	3.457	-5.421	-2.086	-0.734	-1.017	0.292
H27	1.596	2.058	-5.603	1.466	1.956	-5.491	-1.513	-1.658	-0.208	0.171
H28	-0.302	1.907	-6.340	-0.166	2.038	-6.210	2.167	1.226	1.636	0.334
H29	-1.183	-2.998	1.708	-1.126	-2.985	1.733	0.027	2.589	0.859	0.028
H30	0.669	-2.826	3.410	0.674	-2.840	3.432	-0.270	0.500	-1.173	-0.017

Sum of the work: 10.894 eV. Energy above the relaxed shape: 11.918 eV

C=C(C)C/C=C\C(F)(F)F

atom	x (Å)	y (Å)	z (Å)	x0 (Å)	y0 (Å)	z0 (Å)	Fx (eV/Å)	Fy (eV/Å)	Fz (eV/Å)	work (eV)
C1	2.389	-1.323	-0.528	2.389	-1.323	-0.528	-0.045	0.026	0.017	0.000
C2	1.250	-0.632	-0.609	1.250	-0.632	-0.609	0.047	-0.026	-0.036	0.000
C3	0.350	-0.693	-1.806	0.350	-0.693	-1.806	-0.009	0.003	0.001	0.000
C4	0.793	0.258	0.521	0.793	0.258	0.521	0.001	-0.066	0.061	0.000
C5	-0.422	-0.311	1.194	-0.422	-0.311	1.194	0.114	-0.410	0.175	0.000
C6	-1.626	0.249	1.296	-1.626	0.249	1.296	1.162	-0.873	0.067	0.000
C7	-1.844	1.566	0.719	-1.972	1.595	0.742	-5.212	1.581	0.742	0.365
F8	-3.257	1.883	0.974	-3.257	1.883	0.974	1.840	-0.676	-0.208	0.000
F9	-1.243	2.581	1.285	-1.243	2.581	1.285	1.164	0.241	0.039	0.000
F10	-1.785	1.672	-0.585	-1.785	1.672	-0.585	0.943	-0.130	-0.684	0.000
H11	3.025	-1.257	0.344	3.025	-1.257	0.344	0.007	0.000	0.002	0.000
H12	2.711	-1.968	-1.334	2.711	-1.968	-1.334	-0.001	0.003	-0.005	0.000
H13	0.741	-1.373	-2.559	0.741	-1.373	-2.559	-0.002	0.006	0.009	0.000
H14	0.238	0.296	-2.252	0.238	0.296	-2.252	0.004	0.000	-0.001	0.000
H15	-0.650	-1.023	-1.523	-0.650	-1.023	-1.523	-0.007	-0.007	-0.009	0.000
H16	0.593	1.261	0.147	0.593	1.261	0.147	0.039	0.045	-0.033	0.000
H17	1.592	0.333	1.261	1.592	0.333	1.261	-0.025	0.012	-0.016	0.000
H18	-0.291	-1.295	1.630	-0.291	-1.295	1.630	0.051	-0.013	-0.013	0.000
H19	-2.438	-0.252	1.801	-2.438	-0.252	1.801	-0.071	0.284	-0.112	0.000

Sum of the work: 0.365 eV. Energy above the relaxed shape: 0.398 eV